**Tautomeric equilibria (calculated, isolated molecules, 298.15 K, ±1.7 kJ/mol)**

| tautomer A | tautomer B | ΔH (A to B) (kJ/mol) | ΔG (A to B) (kJ/mol) |
| --- | --- | --- | --- |
| CNC1=CCC(=O)C=C1 | CNc1ccc(O)cc1 | -64 | -62 |